Relaxed molecules: calculated positions (Å); atoms in no particular order

| atom | x (Å) | y (Å) | z (Å) |
| --- | --- | --- | --- |
| C1 | 0.17 | 1.49 | -0.80 |
| H2 | -0.12 | -0.64 | -1.44 |
| N3 | 0.01 | -0.47 | 0.69 |
| C4 | 1.24 | -1.15 | 0.87 |
| C5 | -1.28 | 1.13 | -0.69 |
| C6 | -0.24 | 0.05 | -0.61 |
| H7 | -1.88 | 1.15 | -1.58 |
| O8 | 2.24 | -0.75 | 0.36 |
| O9 | 1.20 | -2.18 | 1.71 |
| F10 | -1.06 | -1.36 | 1.02 |
| H11 | 0.64 | 1.96 | 0.04 |
| H12 | 0.57 | 1.74 | -1.77 |
| H13 | 0.28 | -2.35 | 1.96 |
| H14 | -1.79 | 1.37 | 0.23 |

SMILES: O=C(O)N(F)C1CC1

---

| atom | x (Å) | y (Å) | z (Å) |
| --- | --- | --- | --- |
| O1 | -0.33 | -0.25 | 1.62 |
| O2 | 1.64 | -0.56 | 0.44 |
| H3 | -1.18 | 0.60 | -0.82 |
| H4 | 1.86 | -0.95 | 1.29 |
| C5 | 0.23 | -0.51 | 0.37 |
| C6 | 0.34 | 1.92 | -0.20 |
| H7 | -0.18 | 0.70 | 1.80 |
| H8 | -0.07 | -2.59 | 0.75 |
| C9 | -0.10 | 0.56 | -0.66 |
| H10 | 0.97 | 3.56 | -0.84 |
| H11 | 0.38 | 0.32 | -1.61 |
| C12 | -1.73 | -1.89 | -0.31 |
| H13 | 0.24 | -2.20 | -0.95 |
| C14 | -0.29 | -1.88 | -0.05 |
| O15 | 0.75 | 2.70 | -1.22 |
| N16 | -2.86 | -1.85 | -0.55 |
| O17 | 0.31 | 2.31 | 0.94 |

SMILES: N#CCC(O)(O)CC(=O)O

---

| atom | x (Å) | y (Å) | z (Å) |
| --- | --- | --- | --- |
| H1 | 0.33 | 2.62 | 2.17 |
| H2 | 3.19 | 2.10 | -0.97 |
| C3 | -1.12 | -3.35 | 0.86 |
| H4 | -1.09 | 1.41 | -2.93 |
| C5 | 2.18 | 2.03 | -0.62 |
| H6 | -1.46 | 1.81 | 0.66 |
| H7 | -0.96 | -2.43 | 1.41 |
| C8 | -0.15 | 1.52 | -1.01 |
| C9 | 0.56 | 2.33 | 1.15 |
| C10 | -1.23 | 1.03 | -1.92 |
| F11 | 3.51 | 1.78 | 2.26 |
| H12 | -0.69 | -5.40 | 0.70 |
| H13 | -3.03 | -2.91 | -0.01 |
| H14 | -2.22 | 1.31 | -1.56 |
| H15 | -2.13 | -4.23 | -0.80 |
| H16 | 0.11 | -4.52 | 2.11 |
| F17 | 2.53 | 3.67 | 2.55 |
| C18 | -0.45 | 1.89 | 0.31 |
| C19 | 2.97 | 2.83 | 1.62 |
| C20 | 1.87 | 2.40 | 0.69 |
| O21 | -2.29 | -0.62 | -0.13 |
| C22 | 1.16 | 1.60 | -1.46 |
| C23 | -2.04 | -3.27 | -0.31 |
| O24 | -1.17 | -0.40 | -2.09 |
| H25 | 1.39 | 1.31 | -2.48 |
| C26 | -0.53 | -4.48 | 1.24 |
| C27 | -1.71 | -1.09 | -1.08 |
| F28 | 3.97 | 3.43 | 0.96 |
| O29 | -1.52 | -2.38 | -1.32 |

SMILES: C=CCOC(=O)OCc1ccc(C(F)(F)F)cc1

---

| atom | x (Å) | y (Å) | z (Å) |
| --- | --- | --- | --- |
| H1 | -2.14 | 0.13 | 1.11 |
| C2 | 1.89 | 0.62 | -0.81 |
| C3 | 1.54 | -0.60 | -0.01 |
| C4 | 1.67 | 1.89 | -0.45 |
| H5 | 2.33 | 0.43 | -1.78 |
| H6 | -1.47 | -1.30 | -3.05 |
| Si7 | -1.97 | -1.45 | -1.67 |
| H8 | -0.68 | 0.44 | -0.79 |
| O9 | 0.44 | -1.30 | -0.59 |
| H10 | 2.37 | -1.31 | -0.03 |
| H11 | 0.80 | 1.51 | 1.50 |
| H12 | 1.65 | 3.06 | 1.34 |
| H13 | 1.33 | -0.36 | 1.03 |
| Cl14 | -0.52 | 3.16 | 0.47 |
| C15 | -0.99 | -1.44 | 1.89 |
| C16 | -1.36 | -0.60 | 0.92 |
| H17 | -2.07 | -2.88 | -1.32 |
| H18 | -3.31 | -0.82 | -1.56 |
| H19 | 1.94 | 2.68 | -1.13 |
| H20 | -0.23 | -2.19 | 1.72 |
| C21 | 1.04 | 2.33 | 0.82 |
| H22 | -1.46 | -1.41 | 2.86 |
| C23 | -0.80 | -0.60 | -0.47 |

SMILES: C=C[C@H]([SiH3])OC/C=C\CCl

---

| atom | x (Å) | y (Å) | z (Å) |
| --- | --- | --- | --- |
| H1 | -1.74 | 1.87 | -1.58 |
| H2 | -1.34 | -3.00 | 1.72 |
| O3 | 1.64 | 2.23 | -0.67 |
| C4 | -0.23 | 0.84 | -0.68 |
| H5 | 0.28 | -1.29 | 1.19 |
| H6 | -2.56 | -2.23 | 0.56 |
| H7 | 1.80 | 0.12 | 1.45 |
| C8 | 1.19 | 1.15 | -0.33 |
| C9 | -0.99 | -0.20 | -0.23 |
| N10 | -0.74 | 1.75 | -1.59 |
| C11 | 2.08 | 0.17 | 0.39 |
| H12 | -0.22 | 2.61 | -1.62 |
| C13 | -0.68 | -1.26 | 0.71 |
| C14 | -1.58 | -2.21 | 1.01 |
| H15 | -2.00 | -0.24 | -0.62 |
| H16 | 2.00 | -0.83 | -0.03 |
| H17 | 3.10 | 0.53 | 0.31 |

SMILES: C=C/C=C(/N)C(C)=O

---

| atom | x (Å) | y (Å) | z (Å) |
| --- | --- | --- | --- |
| N1 | -0.61 | 1.05 | -1.08 |
| C2 | -2.22 | -3.20 | -0.76 |
| C3 | -1.97 | 0.00 | 0.74 |
| H4 | -0.85 | 3.10 | -1.34 |
| C5 | 2.29 | 0.01 | 0.61 |
| C6 | -1.84 | -2.38 | 0.04 |
| H7 | 3.04 | 0.68 | 2.46 |
| C8 | -0.05 | 2.36 | -1.32 |
| H9 | 0.68 | 2.65 | -0.56 |
| H10 | -0.28 | -1.33 | 0.95 |
| H11 | 4.27 | 0.43 | 1.22 |
| C12 | 0.36 | -0.03 | -1.24 |
| C13 | 1.43 | -0.02 | -0.23 |
| H14 | -1.63 | -1.68 | 1.99 |
| C15 | -1.59 | 0.98 | -0.11 |
| H16 | -2.86 | 0.22 | 1.30 |
| C17 | 3.34 | 0.04 | 1.63 |
| H18 | 0.80 | 0.08 | -2.23 |
| H19 | -2.57 | -3.92 | -1.45 |
| H20 | -0.17 | -0.98 | -1.23 |
| H21 | 0.44 | 2.37 | -2.30 |
| H22 | 3.52 | -0.96 | 2.02 |
| C23 | -1.37 | -1.36 | 0.98 |
| H24 | -2.18 | 1.89 | -0.08 |

SMILES: C#CC/C=C\N(C)CC#CC

---

| atom | x (Å) | y (Å) | z (Å) |
| --- | --- | --- | --- |
| H1 | 1.78 | 0.26 | 1.26 |
| H2 | 0.61 | 1.05 | -2.85 |
| H3 | 1.01 | 1.79 | 0.84 |
| C4 | 1.31 | 0.47 | -0.83 |
| F5 | -2.50 | -1.51 | 1.09 |
| H6 | 2.34 | 0.76 | -1.07 |
| Br7 | -0.68 | 0.59 | 2.92 |
| C8 | 1.01 | 0.73 | 0.64 |
| C9 | -1.42 | -1.80 | 0.38 |
| H10 | -1.15 | 0.61 | 0.49 |
| F11 | -1.24 | -3.10 | 0.36 |
| O12 | -0.45 | 1.98 | -1.43 |
| C13 | -0.33 | 0.17 | 1.05 |
| H14 | 1.24 | -0.59 | -1.08 |
| C15 | 0.42 | 1.22 | -1.78 |
| O16 | -0.30 | -1.24 | 0.88 |
| F17 | -1.65 | -1.39 | -0.88 |

SMILES: O=CCC[C@H](Br)OC(F)(F)F

---

| atom | x (Å) | y (Å) | z (Å) |
| --- | --- | --- | --- |
| H1 | -0.84 | -0.73 | 2.10 |
| F2 | -0.30 | 1.44 | -1.55 |
| F3 | 1.69 | 0.93 | -0.92 |
| Cl4 | -0.71 | -2.33 | 0.38 |
| H5 | -0.02 | 1.23 | 1.06 |
| C6 | -0.53 | -0.77 | 1.07 |
| F7 | 0.37 | -0.60 | -1.68 |
| C8 | -0.07 | 0.32 | 0.47 |
| C9 | 0.42 | 0.50 | -0.93 |

SMILES: FC(F)(F)/C=C\Cl